Computed conformers (isolated molecules, atoms numbered as in the SMILES, hydrogens last, machine-learned potential, ±0.004 eV)

**C#CCCC=C=CCC(C)=O**

conformer	shape	energy above the lowest (eV)
1	C2-C3-C4-C5 -68°; C3-C4-C5-C6 -10°; C6-C7-C8-C9 -128°; C7-C8-C9-C10 161°	0.000
2	C2-C3-C4-C5 -178°; C3-C4-C5-C6 -1°; C6-C7-C8-C9 -132°; C7-C8-C9-C10 168°	0.037
3	C2-C3-C4-C5 64°; C3-C4-C5-C6 -109°; C6-C7-C8-C9 -131°; C7-C8-C9-C10 163°	0.046
4	C2-C3-C4-C5 -179°; C3-C4-C5-C6 -116°; C6-C7-C8-C9 -130°; C7-C8-C9-C10 169°	0.063
5	C2-C3-C4-C5 -178°; C3-C4-C5-C6 -116°; C6-C7-C8-C9 -110°; C7-C8-C9-C10 85°	0.064

**C#CCCC=C=CCN**

conformer	shape	energy above the lowest (eV)
1	C2-C3-C4-C5 66°; C3-C4-C5-C6 -118°; C6-C7-C8-N9 2°; C7-C8-N9-H19 -52°	0.000
2	C2-C3-C4-C5 -69°; C3-C4-C5-C6 -6°; C6-C7-C8-N9 -118°; C7-C8-N9-H19 70°	0.010
3	C2-C3-C4-C5 65°; C3-C4-C5-C6 -98°; C6-C7-C8-N9 -105°; C7-C8-N9-H19 53°	0.030
4	C2-C3-C4-C5 63°; C3-C4-C5-C6 -112°; C6-C7-C8-N9 -122°; C7-C8-N9-H19 67°	0.067
5	C2-C3-C4-C5 -61°; C3-C4-C5-C6 -115°; C6-C7-C8-N9 -121°; C7-C8-N9-H19 -176°	0.070